One bond to hydrogen stretched or pressed: calculated positions (Å) and forces (eV/Å, ±0.009); atoms in the order of the SMILES, hydrogens last

molecule,bond,relaxed length (Å),length (Å),"force on H, away from its neighbour (eV/Å)",energy above the relaxed shape (eV)
c1ccc(Cc2cc([C@H]3CO3)n[nH]2)cc1,C1–H16,1.079,1.404,-4.776,1.041
C=C=CCC(N)=O,C1–H9,1.082,1.190,-2.764,0.165
C=CCC(=O)OC(C)=O,C3–H14,1.089,1.415,-4.585,1.011
COP(=O)(OC)OCc1ccc(C)cc1,C1–H18,1.089,1.414,-4.467,0.983

c1ccc(Cc2cc([C@H]3CO3)n[nH]2)cc1

atom,x (Å),y (Å),z (Å),Fx (eV/Å),Fy (eV/Å),Fz (eV/Å)
C1,-3.548,-2.490,0.474,-3.867,-1.191,-0.327
C2,-3.079,-1.960,1.669,-0.397,-0.091,0.077
C3,-1.752,-1.555,1.779,0.063,-0.026,-0.118
C4,-0.881,-1.674,0.698,0.031,0.030,0.019
C5,0.544,-1.192,0.802,0.010,0.001,0.003
C6,0.746,0.148,0.162,-0.011,-0.030,0.019
C7,1.866,0.754,-0.365,-0.006,0.010,-0.003
C8,1.421,2.026,-0.783,0.029,-0.008,-0.013
C9,2.204,3.105,-1.409,-0.027,0.018,0.014
C10,3.548,3.440,-0.933,0.009,0.037,-0.002
O11,3.366,2.692,-2.135,0.009,-0.013,-0.022
N12,0.126,2.199,-0.545,-0.022,0.015,0.002
N13,-0.256,1.049,0.041,0.032,0.015,-0.019
C14,-1.362,-2.202,-0.501,0.001,0.028,0.089
C15,-2.685,-2.611,-0.612,-0.376,-0.155,-0.133
H16,-4.885,-2.904,0.362,4.549,1.406,0.376
H17,-3.742,-1.864,2.518,0.022,0.004,-0.008
H18,-1.386,-1.148,2.713,-0.027,-0.003,0.013
H19,0.832,-1.138,1.854,-0.005,-0.005,-0.005
H20,1.219,-1.903,0.325,-0.002,-0.001,0.002
H21,2.852,0.338,-0.461,0.007,-0.002,0.001
H22,1.617,3.879,-1.887,0.005,-0.009,0.004
H23,3.929,4.445,-1.071,-0.013,-0.020,0.001
H24,3.960,2.879,-0.104,0.002,-0.011,0.009
H25,-1.222,0.909,0.274,-0.026,-0.003,0.008
H26,-0.696,-2.290,-1.349,-0.019,-0.008,-0.003
H27,-3.044,-3.024,-1.544,0.028,0.016,0.014

C=C=CCC(N)=O

atom,x (Å),y (Å),z (Å),Fx (eV/Å),Fy (eV/Å),Fz (eV/Å)
C1,1.490,-2.613,0.446,-0.812,-2.145,1.087
C2,0.926,-1.466,0.722,-0.025,-0.123,0.033
C3,0.352,-0.324,0.990,-0.020,0.036,0.010
C4,-0.813,0.217,0.209,0.002,-0.017,0.011
C5,-0.561,1.658,-0.196,0.017,0.013,0.020
N6,-0.878,1.969,-1.480,-0.008,0.011,-0.008
O7,-0.134,2.481,0.588,-0.005,-0.003,0.000
H8,2.320,-2.674,-0.246,-0.034,-0.096,0.051
H9,1.113,-3.620,0.955,0.877,2.341,-1.180
H10,0.718,0.293,1.802,0.002,-0.006,-0.005
H11,-1.024,-0.417,-0.650,-0.002,0.000,-0.001
H12,-1.705,0.232,0.841,0.010,-0.002,-0.007
H13,-1.135,1.267,-2.144,-0.003,-0.001,-0.003
H14,-0.705,2.907,-1.794,0.001,-0.012,-0.007

C=CCC(=O)OC(C)=O

atom,x (Å),y (Å),z (Å),Fx (eV/Å),Fy (eV/Å),Fz (eV/Å)
C1,-0.249,-0.010,-2.134,-0.083,-0.034,-0.045
C2,-0.742,0.868,-1.264,0.441,-0.029,-0.017
C3,0.111,1.727,-0.376,3.501,-0.578,-0.723
C4,-0.121,1.464,1.093,0.323,-0.101,-0.148
O5,-0.290,2.295,1.928,-0.026,0.043,-0.013
O6,-0.260,0.122,1.457,-0.039,0.042,-0.018
C7,0.640,-0.803,1.006,0.116,-0.005,-0.027
C8,0.115,-2.185,1.219,0.014,0.003,-0.005
O9,1.706,-0.510,0.542,-0.023,-0.138,0.078
H10,-0.901,-0.599,-2.764,-0.009,-0.007,-0.003
H11,0.818,-0.156,-2.237,0.009,0.014,0.013
H12,-1.815,0.993,-1.173,-0.017,0.038,0.040
H13,-0.103,2.784,-0.523,0.247,-0.022,-0.050
H14,1.481,1.498,-0.646,-4.425,0.778,0.915
H15,0.873,-2.907,0.939,-0.008,0.008,0.008
H16,-0.777,-2.320,0.611,-0.016,-0.009,-0.012
H17,-0.170,-2.314,2.260,-0.003,-0.001,0.009

COP(=O)(OC)OCc1ccc(C)cc1

atom,x (Å),y (Å),z (Å),Fx (eV/Å),Fy (eV/Å),Fz (eV/Å)
C1,0.857,-1.724,-0.947,-2.010,0.371,2.895
O2,2.160,-1.203,-0.652,-0.476,-0.240,0.074
P3,2.323,0.359,-0.505,-0.043,0.216,0.057
O4,1.692,1.142,-1.565,0.030,-0.040,0.011
O5,3.877,0.491,-0.345,-0.031,-0.034,-0.010
C6,4.692,0.233,-1.496,0.014,0.007,0.000
O7,1.842,0.706,0.952,0.042,-0.046,-0.049
C8,0.767,1.658,1.143,-0.054,-0.014,-0.016
C9,-0.569,1.004,0.962,0.017,0.025,0.043
C10,-1.268,1.141,-0.233,-0.028,0.008,-0.002
C11,-2.482,0.487,-0.416,0.019,0.015,0.001
C12,-3.022,-0.319,0.586,0.006,0.010,0.006
C13,-4.351,-0.993,0.398,-0.010,-0.005,-0.039
C14,-2.313,-0.456,1.780,0.015,-0.002,-0.010
C15,-1.102,0.199,1.968,-0.003,0.033,-0.006
H16,0.992,-2.780,-1.157,-0.104,0.031,0.233
H17,0.437,-1.216,-1.814,-0.152,0.105,0.244
H18,-0.019,-1.581,0.154,2.772,-0.414,-3.479
H19,5.706,0.497,-1.217,-0.009,-0.003,-0.005
H20,4.362,0.843,-2.334,-0.001,-0.002,0.001
H21,4.641,-0.822,-1.758,0.002,0.000,0.002
H22,0.899,2.016,2.161,0.002,-0.002,0.003
H23,0.893,2.481,0.443,0.004,0.003,0.004
H24,-0.843,1.738,-1.028,0.002,-0.005,-0.007
H25,-3.014,0.601,-1.351,-0.004,-0.006,-0.002
H26,-4.522,-1.238,-0.650,0.004,0.007,0.027
H27,-5.163,-0.340,0.720,0.002,-0.002,0.001
H28,-4.414,-1.910,0.979,0.002,-0.011,0.009
H29,-2.714,-1.079,2.569,-0.002,-0.006,0.009
H30,-0.561,0.079,2.898,-0.005,-0.003,0.001